# Calculated geometry (isolated molecules, Å, at the energy minimum)

## CP(C)c1cccc(C#CC=O)c1, C11H11OP

24
CP(C)c1cccc(C#CC=O)c1 C11H11OP
C -1.4571 2.7772 -0.0956
P -2.4435 1.2451 0.1452
C -2.2230 1.0467 1.9588
C -1.2518 -0.0070 -0.4732
C -1.6902 -0.9151 -1.4391
C -0.8325 -1.8833 -1.9567
C 0.4778 -1.9598 -1.5130
C 0.9356 -1.0592 -0.5429
C 2.2820 -1.1238 -0.0753
C 3.4192 -1.1487 0.3438
C 4.7817 -1.2120 0.8125
O 5.2300 -0.4820 1.6684
C 0.0686 -0.0897 -0.0318
H -1.9984 3.6117 0.3498
H -0.4692 2.7159 0.3616
H -1.3452 2.9749 -1.1603
H -2.7810 1.8354 2.4631
H -1.1782 1.1066 2.2643
H -2.6313 0.0878 2.2734
H -2.7131 -0.8574 -1.7878
H -1.1883 -2.5753 -2.7066
H 1.1541 -2.7043 -1.9071
H 5.4054 -1.9806 0.3351
H 0.4482 0.5968 0.7136

Rotational constants (GHz): 1.080, 0.335, 0.274

## CP(C)c1cccc([C@H](O)[C@H]2CCCOC2)c1CO, C15H23O3P

42
CP(C)c1cccc([C@H](O)[C@H]2CCCOC2)c1CO C15H23O3P
C -0.8574 1.5379 -4.3807
P 0.7254 1.2490 -3.4893
C 1.6068 0.2829 -4.7718
C 0.2043 -0.0438 -2.2917
C 0.2945 -1.4043 -2.5883
C -0.0499 -2.3590 -1.6405
C -0.4873 -1.9532 -0.3890
C -0.5860 -0.5997 -0.0615
C -1.0283 -0.2649 1.3503
O -2.1567 0.6133 1.3806
C 0.0817 0.3688 2.1926
C -0.4052 0.7435 3.5960
C -0.6604 -0.5020 4.4403
C 0.5495 -1.4195 4.3984
O 0.9063 -1.7547 3.0669
C 1.2560 -0.5947 2.3278
C -0.2379 0.3678 -1.0182
C -0.2767 1.8496 -0.7006
O 1.0162 2.3677 -0.4121
H -1.5751 2.0206 -3.7197
H -1.2826 0.6018 -4.7434
H -0.6727 2.2017 -5.2253
H 1.9303 0.9814 -5.5428
H 0.9831 -0.4799 -5.2377
H 2.4936 -0.1839 -4.3460
H 0.6398 -1.7299 -3.5590
H 0.0270 -3.4113 -1.8768
H -0.7400 -2.6920 0.3608
H -1.3051 -1.2106 1.8235
H -2.8494 0.2105 0.8526
H 0.4467 1.2625 1.6843
H -1.2970 1.3635 3.5345
H 0.3772 1.3406 4.0730
H -0.8688 -0.2253 5.4754
H -1.5338 -1.0416 4.0698
H 0.3579 -2.3617 4.9081
H 1.4031 -0.9299 4.8867
H 1.6042 -0.9425 1.3572
H 2.0851 -0.0782 2.8272
H -0.7235 2.3975 -1.5351
H -0.8926 2.0373 0.1702
H 1.4977 2.3847 -1.2468

Rotational constants (GHz): 0.733, 0.191, 0.177